# Proton affinities, calculated (gas phase, 298.15 K, machine-learned potential, ±0.6 kcal/mol)

## NCc1cccc(CN)c1

ion formed: atom | proton affinity (kcal/mol)
NCc1cccc(C[NH3+])c1: N | 224.3

## Nc1ccc(-c2cccc(CCO)c2)cc1

[NH3+]c1ccc(-c2cccc(CCO)c2)cc1: N | 213.0
Nc1ccc(-c2cccc(CC[OH2+])c2)cc1: O | 198.9

## Nc1ccc(Cc2cccc(CCO)c2)cc1

[NH3+]c1ccc(Cc2cccc(CCO)c2)cc1: N | 219.3
Nc1ccc(Cc2cccc(CC[OH2+])c2)cc1: O | 204.1

## Nc1cccc(CCC(=O)O)c1

[NH3+]c1cccc(CCC(=O)O)c1: N | 214.8
Nc1cccc(CCC(O)=[OH+])c1: O | 205.0